## Proton affinities, computed (gas phase, 298.15 K, ±2 kJ/mol)

### O=C(O)C=CC1CCC1

ion formed: atom | proton affinity (kJ/mol)
OC(=[OH+])C=CC1CCC1: O | 837.2

### CC(=O)CNCC=O

CC(=O)C[NH2+]CC=O: N | 929.1
CC(=[OH+])CNCC=O: O | 893.1

### CC(=O)OCC=CCS

CC(=[OH+])OCC=CCS: O | 844.0
CC(=O)OCC=CC[SH2+]: S | 803.3
CC(=O)[OH+]CC=CCS: O | 789.8

### [N-]=[N+]=NC(=O)CCN

[N-]=[N+]=NC(=O)CC[NH3+]: N | 929.8

### CNC(O)C(C)C1CC1

C[NH2+]C(O)C(C)C1CC1: N | 952.4